**Geometry (computed, isolated molecules, Å, at the energy minimum)**

COc1ccc(CC(=O)[C@@H](O)OC(C)=O)cc1, C12H14O5:

Rotational constants (GHz): 0.919, 0.230, 0.206

31
C12H14O5
O -0.568 -2.871 -1.136
C -2.136 1.228 0.056
C 1.659 -1.325 -1.203
C 0.504 -3.421 -1.106
H -3.092 1.089 -0.427
O 1.684 -2.767 -1.052
H 1.310 -0.738 2.205
C -0.522 2.727 1.039
O 2.623 -0.952 -2.093
H -1.361 5.131 -0.049
H 0.672 -1.037 -1.558
H 1.265 1.803 1.771
H 1.214 -5.182 -2.047
C 0.722 -4.902 -1.117
C -1.302 0.154 0.316
C -2.268 4.825 0.474
H -0.200 3.716 1.327
C -0.070 0.346 0.947
H -0.232 -5.409 -1.034
H 1.380 -5.187 -0.299
O -2.639 3.505 0.127
O 3.074 -0.350 0.417
C -1.751 2.520 0.419
H -3.094 5.458 0.166
C 0.861 -0.816 1.217
H -2.117 4.923 1.551
H 0.309 -1.752 1.140
C 1.966 -0.786 0.198
C 0.308 1.637 1.294
H -1.603 -0.843 0.022
H 3.404 -0.726 -1.566

CN(/C=C/[N+](=O)[O-])CC1CC1, C7H12N2O2:

Rotational constants (GHz): 2.026, 0.533, 0.462

23
C7H12N2O2
C -2.718 -0.435 1.393
H -0.945 -1.736 1.073
H 1.184 1.924 0.561
H -1.800 1.301 -0.979
O 4.241 -1.570 -1.058
C 0.967 -0.395 -0.955
H 1.548 2.203 -1.151
C -1.548 0.395 0.950
H 2.966 0.429 -0.663
H -0.952 -0.875 2.675
O 2.384 -2.637 -1.404
N 0.169 0.680 -0.812
H 0.475 -1.334 -1.168
C -1.243 0.481 -0.522
H -0.007 2.719 -0.488
C 2.317 -0.396 -0.887
H -3.280 -0.950 0.628
C -1.315 -0.907 1.660
N 3.015 -1.617 -1.136
H -1.555 -0.442 -1.012
H -3.305 -0.082 2.227
H -1.356 1.296 1.517
C 0.758 1.949 -0.446